# Tautomeric equilibria (computed, gas phase, 298.15 K, from a machine-learned potential, ±2 kJ/mol)

tautomer A	tautomer B	ΔH (A to B) (kJ/mol)	ΔG (A to B) (kJ/mol)
CC(C)OC(=O)CCC#N	CC(C)OC(O)=CCC#N	107	107
CC(C)OC(=O)CCC(=O)O	CC(C)OC(=O)CC=C(O)O	93	95
CC(C)OC(=O)CCC(=O)O	CC(C)OC(O)=CCC(=O)O	108	110
CC(C)OC(=O)CCC(=O)O	CC(C)OC(O)=CC=C(O)O	197	197
CC(C)OC(=O)CCCl	CC(C)OC(O)=CCCl	103	104